Electron affinities of radicals, computed (isolated molecules, 298.15 K, machine-learned potential, ±0.4 kcal/mol):

radical	anion	electron affinity (kcal/mol)
[NH]C1CCN(C=O)CC1	[NH-]C1CCN(C=O)CC1	30.7
[CH2]C(=O)NC=CCl	[CH2-]C(=O)NC=CCl	48.1
[O]CCCOCCl	[O-]CCCOCCl	48.7
C=CC1CCC([S])CC1	C=CC1CCC([S-])CC1	50.3
C=CC([O])C=C	C=CC([O-])C=C	52.3
CC(=O)[N]C=CCl	CC(=O)[N-]C=CCl	61.0
[CH2]C(=O)c1nnon1	[CH2-]C(=O)c1nnon1	62.6
O=C[CH]SSCCO	O=C[CH-]SSCCO	62.9